## Reaction enthalpies from bond strengths (calculated, isolated molecules, 298.15 K, bond dissociation enthalpies in kcal/mol, ±0.5 kcal/mol)

COC(=O)CN + S (hydrogen sulfide) -> NCC(=O)S + CO (methanol); broken C-O in COC(=O)CN 99.7, S-H in S (hydrogen sulfide) 90.9; formed C-S in NCC(=O)S 74.0, O-H in CO (methanol) 104.7; ΔH 190.6 - 178.7 = 11.9 kcal/mol

CC(=O)CC(=O)C=CC(O)C(N)=O + O (water) -> CC(=O)CC(=O)C=CC(O)C(=O)O + N (ammonia); broken C-N in CC(=O)CC(=O)C=CC(O)C(N)=O 104.5, O-H in O (water) 118.6; formed C-O in CC(=O)CC(=O)C=CC(O)C(=O)O 111.2, N-H in N (ammonia) 107.2; ΔH 223.1 - 218.4 = 4.7 kcal/mol

O=[N+]([O-])CC(O)CBr + O (water) -> O=[N+]([O-])CC(O)O + CBr (bromomethane); broken C-C in O=[N+]([O-])CC(O)CBr 84.9, O-H in O (water) 118.6; formed C-O in O=[N+]([O-])CC(O)O 97.5, C-H in CBr (bromomethane) 100.6; ΔH 203.5 - 198.1 = 5.4 kcal/mol